Computed reaction enthalpies from bond strengths (gas phase, 298.15 K, bond dissociation enthalpies in kcal/mol, ±0.5 kcal/mol):

NC(=O)CC(O)CCBr + N → NCCBr + NC(=O)CCO
Broken: C-C in NC(=O)CC(O)CCBr 84.7, N-H in N 107.2
Formed: C-N in NCCBr 84.3, C-H in NC(=O)CCO 94.1
ΔH = 191.9 - 178.4 = 13.5 kcal/mol